**Bond strengths, calculated (gas phase, 298.15 K, some bonds left out, ±2 kJ/mol)**

**CC(=O)OCPBr**

| bond | radicals formed | bond dissociation enthalpy (kJ/mol) |
| --- | --- | --- |
| C-P | [CH2]OC(C)=O + [PH]Br | 280 |
| Br-P | CC(=O)OC[PH] + [Br] | 288 |
| P-H | CC(=O)OC[P]Br + [H] | 326 |
| C-O | CC([O])=O + [CH2]PBr | 344 |
| C-H | CC(=O)O[CH]PBr + [H] | 391 |
| C-O | C[C]=O + [O]CPBr | 397 |
| C-C | [CH3] + O=[C]OCPBr | 402 |
| C-H | [CH2]C(=O)OCPBr + [H] | 414 |

**CC(=O)OCPC(=O)O**

| bond | radicals formed | bond dissociation enthalpy (kJ/mol) |
| --- | --- | --- |
| C-P | [CH2]OC(C)=O + O=C(O)[PH] | 298 |
| C-P | CC(=O)OC[PH] + O=[C]O | 302 |
| C-O | CC([O])=O + [CH2]PC(=O)O | 345 |
| P-H | CC(=O)OC[P]C(=O)O + [H] | 346 |
| C-O | C[C]=O + [O]CPC(=O)O | 396 |
| C-C | [CH3] + O=[C]OCPC(=O)O | 398 |
| C-H | CC(=O)O[CH]PC(=O)O + [H] | 401 |
| C-H | [CH2]C(=O)OCPC(=O)O + [H] | 411 |
| C-O | CC(=O)OCP[C]=O + [OH] | 430 |

**CC(=O)OCPOC(F)(F)F**

| bond | radicals formed | bond dissociation enthalpy (kJ/mol) |
| --- | --- | --- |
| C-P | [CH2]OC(C)=O + FC(F)(F)O[PH] | 295 |
| C-O | CC(=O)OCP[O] + F[C](F)F | 328 |
| P-H | CC(=O)OC[P]OC(F)(F)F + [H] | 342 |
| C-O | CC([O])=O + [CH2]POC(F)(F)F | 350 |
| C-H | CC(=O)O[CH]POC(F)(F)F + [H] | 394 |
| O-P | CC(=O)OC[PH] + [O]C(F)(F)F | 403 |
| C-O | C[C]=O + [O]CPOC(F)(F)F | 403 |
| C-C | [CH3] + O=[C]OCPOC(F)(F)F | 407 |
| C-H | [CH2]C(=O)OCPOC(F)(F)F + [H] | 413 |
| C-F | CC(=O)OCPO[C](F)F + [F] | 535 |

**CC(=O)OCPOc1ccccc1**

| bond | radicals formed | bond dissociation enthalpy (kJ/mol) |
| --- | --- | --- |
| O-P | CC(=O)OC[PH] + [O]c1ccccc1 | 273 |
| C-P | [CH2]OC(C)=O + [PH]Oc1ccccc1 | 287 |
| C-O | CC(=O)OCP[O] + [c]1ccccc1 | 318 |
| P-H | CC(=O)OC[P]Oc1ccccc1 + [H] | 330 |
| C-O | CC([O])=O + [CH2]POc1ccccc1 | 347 |
| C-O | C[C]=O + [O]CPOc1ccccc1 | 390 |
| C-H | CC(=O)O[CH]POc1ccccc1 + [H] | 399 |
| C-C | [CH3] + O=[C]OCPOc1ccccc1 | 401 |
| C-H | [CH2]C(=O)OCPOc1ccccc1 + [H] | 413 |
| C-H | CC(=O)OCPOc1c[c]ccc1 + [H] | 472 |
| C-H | CC(=O)OCPOc1cc[c]cc1 + [H] | 475 |
| C-H | CC(=O)OCPOc1[c]cccc1 + [H] | 476 |

**CC(=O)OPCC(C)C**

| bond | radicals formed | bond dissociation enthalpy (kJ/mol) |
| --- | --- | --- |
| C-O | C[C]=O + CC(C)CP[O] | 293 |
| C-P | CC(=O)O[PH] + [CH2]C(C)C | 303 |
| P-H | CC(=O)O[P]CC(C)C + [H] | 333 |
| C-C | [CH2]POC(C)=O + C[CH]C | 354 |
| O-P | CC([O])=O + CC(C)C[PH] | 355 |
| C-C | C[CH]CPOC(C)=O + [CH3] | 361 |
| C-C | [CH3] + CC(C)CPO[C]=O | 393 |
| C-H | C[C](C)CPOC(C)=O + [H] | 394 |
| C-H | CC(=O)OP[CH]C(C)C + [H] | 404 |
| C-H | [CH2]C(=O)OPCC(C)C + [H] | 413 |
| C-H | [CH2]C(C)CPOC(C)=O + [H] | 426 |

**CC(=O)OPC[N+](=O)[O-]**

| bond | radicals formed | bond dissociation enthalpy (kJ/mol) |
| --- | --- | --- |
| C-N | [CH2]POC(C)=O + O=[N+][O-] | 239 |
| C-P | CC(=O)O[PH] + [CH2][N+](=O)[O-] | 301 |
| C-O | C[C]=O + [O]PC[N+](=O)[O-] | 318 |
| P-H | CC(=O)O[P]C[N+](=O)[O-] + [H] | 336 |
| O-P | CC([O])=O + O=[N+]([O-])C[PH] | 363 |
| C-H | CC(=O)OP[CH][N+](=O)[O-] + [H] | 404 |
| C-C | [CH3] + O=[C]OPC[N+](=O)[O-] | 406 |
| C-H | [CH2]C(=O)OPC[N+](=O)[O-] + [H] | 413 |

**CC(=O)PCc1ccc([N+](=O)[O-])cc1**

| bond | radicals formed | bond dissociation enthalpy (kJ/mol) |
| --- | --- | --- |
| C-P | CC(=O)[PH] + [CH2]c1ccc([N+](=O)[O-])cc1 | 262 |
| C-P | C[C]=O + O=[N+]([O-])c1ccc(C[PH])cc1 | 272 |
| C-N | CC(=O)PCc1cc[c]cc1 + O=[N+][O-] | 311 |
| C-C | [CH3] + O=[C]PCc1ccc([N+](=O)[O-])cc1 | 335 |
| P-H | CC(=O)[P]Cc1ccc([N+](=O)[O-])cc1 + [H] | 339 |
| C-H | CC(=O)P[CH]c1ccc([N+](=O)[O-])cc1 + [H] | 366 |
| C-H | [CH2]C(=O)PCc1ccc([N+](=O)[O-])cc1 + [H] | 407 |
| C-C | [CH2]PC(C)=O + O=[N+]([O-])c1cc[c]cc1 | 424 |
| C-H | CC(=O)PCc1[c]cc([N+](=O)[O-])cc1 + [H] | 474 |
| C-H | CC(=O)PCc1c[c]c([N+](=O)[O-])cc1 + [H] | 483 |

**CC(=O)PCc1ccco1**

| bond | radicals formed | bond dissociation enthalpy (kJ/mol) |
| --- | --- | --- |
| C-P | CC(=O)[PH] + [CH2]c1ccco1 | 249 |
| C-P | C[C]=O + [PH]Cc1ccco1 | 273 |
| C-C | [CH3] + O=[C]PCc1ccco1 | 333 |
| P-H | CC(=O)[P]Cc1ccco1 + [H] | 340 |
| C-H | CC(=O)P[CH]c1ccco1 + [H] | 352 |
| C-H | [CH2]C(=O)PCc1ccco1 + [H] | 403 |
| C-C | [CH2]PC(C)=O + [c]1ccco1 | 456 |
| C-H | CC(=O)PCc1c[c]co1 + [H] | 501 |
| C-H | CC(=O)PCc1cc[c]o1 + [H] | 502 |
| C-H | CC(=O)PCc1[c]cco1 + [H] | 505 |